Enthalpies of isomers of C10H15NO, computed (gas phase, 298.15 K, machine-learned potential, ±0.9 kJ/mol):

| isomer | relative enthalpy (kJ/mol) |
| --- | --- |
| C=C[C@H](CC)OC/C=C/CC#N | 0 |
| C=C[C@H](CC)OC/C=C\CC#N | 4 |